Conformers, calculated (isolated molecules, atoms numbered as in the SMILES, hydrogens last, ±0.4 kJ/mol)

F[C@H]1CC[C@@H](OC(F)(F)F)C1:

conformer	shape	ΔE (kJ/mol)
1	C4-C5-O6-C7 -87°; C5-O6-C7-F8 178°	0.0
2	C4-C5-O6-C7 -152°; C5-O6-C7-F8 -176°	2.2
3	C4-C5-O6-C7 -150°; C5-O6-C7-F8 -175°	2.3
4	C4-C5-O6-C7 86°; C5-O6-C7-F8 -166°	15.0

19
F[C@H]1CC[C@@H](OC(F)(F)F)C1 conformer 1, 0.0 kJ/mol
F -1.8495 -0.4272 -1.9266
C -1.2611 0.7334 -1.4194
C -1.7162 0.9047 0.0179
C -0.8443 -0.0983 0.7694
C 0.5260 0.0914 0.1188
O 1.3102 -1.1192 0.0841
C 2.0435 -1.3702 1.1704
F 2.6664 -2.5215 0.9975
F 2.9677 -0.4266 1.3993
F 1.3100 -1.4537 2.2890
C 0.2454 0.5198 -1.3304
H -1.5524 1.5443 -2.0832
H -1.4943 1.9247 0.3399
H -2.7843 0.7352 0.1285
H -1.1852 -1.1127 0.5647
H -0.8271 0.0510 1.8451
H 1.1060 0.8524 0.6395
H 0.7840 1.4313 -1.5812
H 0.5552 -0.2586 -2.0234

19
F[C@H]1CC[C@@H](OC(F)(F)F)C1 conformer 2, 2.2 kJ/mol
F 0.4943 0.3216 2.4185
C -0.6053 0.5546 1.5971
C -0.3021 1.7227 0.6483
C -0.5833 1.1902 -0.7615
C -0.2782 -0.2929 -0.6505
O 1.1663 -0.4096 -0.6323
C 1.6605 -1.5553 -1.1022
F 2.9715 -1.5438 -0.9488
F 1.1722 -2.6346 -0.4745
F 1.3954 -1.7324 -2.4054
C -0.8591 -0.6629 0.7070
H -1.4408 0.7526 2.2656
H -0.8751 2.6156 0.8854
H 0.7548 1.9586 0.7593
H 0.0071 1.6728 -1.5360
H -1.6385 1.3016 -1.0149
H -0.6693 -0.8835 -1.4761
H -1.9338 -0.8080 0.5867
H -0.4366 -1.5674 1.1343

19
F[C@H]1CC[C@@H](OC(F)(F)F)C1 conformer 3, 2.3 kJ/mol
F 1.2349 1.7885 -1.3364
C 0.0376 1.0896 -1.4546
C 0.3252 -0.3790 -1.7915
C -0.5028 -1.1920 -0.7920
C -0.5162 -0.3163 0.4482
O 0.7967 -0.4390 1.0517
C 0.8322 -0.3066 2.3777
F 2.0910 -0.3402 2.7734
F 0.1712 -1.2890 3.0088
F 0.2861 0.8413 2.8041
C -0.7057 1.0852 -0.1155
H -0.5301 1.5994 -2.2307
H 0.1049 -0.6242 -2.8271
H 1.3877 -0.5444 -1.6208
H -0.0998 -2.1813 -0.5916
H -1.5309 -1.3032 -1.1400
H -1.2683 -0.6042 1.1791
H -1.7710 1.2461 -0.2855
H -0.3427 1.8692 0.5427

19
F[C@H]1CC[C@@H](OC(F)(F)F)C1 conformer 4, 15.0 kJ/mol
F -2.3448 0.8801 -0.2894
C -1.0761 1.2694 -0.7227
C -0.3296 1.8810 0.4571
C 0.3320 0.6799 1.1257
C 0.8502 -0.0656 -0.0966
O 1.4126 -1.3622 0.1836
C 0.6312 -2.4415 0.2422
F 1.3203 -3.4186 0.8094
F -0.4884 -2.2534 0.9519
F 0.2471 -2.8705 -0.9681
C -0.2901 0.0142 -1.1228
H -1.2350 1.9642 -1.5440
H 0.4314 2.5674 0.0792
H -1.0043 2.4407 1.0992
H -0.4109 0.0797 1.6479
H 1.1276 0.9410 1.8189
H 1.7142 0.4717 -0.4844
H 0.0811 0.0530 -2.1437
H -0.9683 -0.8303 -1.0434

CC(=O)C[C@@H]1CC[C@H](c2ccc(F)cc2)CC1:

conformer	shape	ΔE (kJ/mol)
1	C1-C2-C4-C5 170°; C2-C4-C5-C6 -71°; C7-C8-C9-C10 -62°; C4 on C5 axial; C9 on C8 equatorial	0.0
2	C1-C2-C4-C5 65°; C2-C4-C5-C6 176°; C7-C8-C9-C10 113°; C4 on C5 axial; C9 on C8 equatorial	1.6
3	C1-C2-C4-C5 -99°; C2-C4-C5-C6 50°; C7-C8-C9-C10 -66°; C4 on C5 axial; C9 on C8 equatorial	12.3
4	C1-C2-C4-C5 -168°; C2-C4-C5-C6 -167°; C7-C8-C9-C10 128°	18.7

CC(=O)C[C@@H]1CC[C@@H](c2ccc(F)cc2)CC1:

conformer	shape	ΔE (kJ/mol)
1	C1-C2-C4-C5 -63°; C2-C4-C5-C6 -56°; C7-C8-C9-C10 -117°; C4 on C5 equatorial; C9 on C8 equatorial	0.0
2	C1-C2-C4-C5 83°; C2-C4-C5-C6 53°; C7-C8-C9-C10 -125°; C4 on C5 equatorial; C9 on C8 equatorial	9.1
3	C1-C2-C4-C5 -169°; C2-C4-C5-C6 -166°; C7-C8-C9-C10 70°	26.5
4	C1-C2-C4-C5 -175°; C2-C4-C5-C6 -165°; C7-C8-C9-C10 68°	26.7
5	C1-C2-C4-C5 -168°; C2-C4-C5-C6 -173°; C7-C8-C9-C10 -122°	27.3